Computed proton affinities (gas phase, 298.15 K, from a machine-learned potential, ±2 kJ/mol):

COC(=O)Nc1cccnc1:

ion formed	atom	proton affinity (kJ/mol)
COC(=O)Nc1ccc[nH+]c1	N	951.3
COC(=[OH+])Nc1cccnc1	O	849.1
C[OH+]C(=O)Nc1cccnc1	O	730.9

COC(=O)Nc1cnnn1CSc1ccc(N)c([N+](=O)[O-])n1:

ion formed	atom	proton affinity (kJ/mol)
COC(=O)Nc1c[nH+]nn1CSc1ccc(N)c([N+](=O)[O-])n1	N	972.0
COC(=O)Nc1cn[nH+]n1CSc1ccc(N)c([N+](=O)[O-])n1	N	949.6
COC(=O)Nc1cnnn1CSc1ccc(N)c([N+](=O)[O-])[nH+]1	N	935.3
COC(=[OH+])Nc1cnnn1CSc1ccc(N)c([N+](=O)[O-])n1	O	871.8
COC(=O)Nc1cnnn1CSc1ccc([NH3+])c([N+](=O)[O-])n1	N	843.0
COC(=O)Nc1cnnn1C[SH+]c1ccc(N)c([N+](=O)[O-])n1	S	834.6

COC(=O)Nc1nsc(C#N)n1:

ion formed	atom	proton affinity (kJ/mol)
COC(=O)Nc1nsc(C#N)[nH+]1	N	869.9
COC(=O)Nc1nc(C#N)s[nH+]1	N	868.4
COC(=[OH+])Nc1nsc(C#N)n1	O	864.6
COC(=O)Nc1nsc(C#[NH+])n1	N	760.1